Relaxed molecules: calculated positions (Å); atoms in no particular order

| atom | x (Å) | y (Å) | z (Å) |
| --- | --- | --- | --- |
| H1 | -2.535 | -4.074 | -1.208 |
| H2 | 1.129 | 4.790 | -1.867 |
| H3 | -2.021 | -4.419 | 0.522 |
| H4 | -1.458 | -1.808 | -1.085 |
| O5 | 0.347 | -1.184 | 0.920 |
| C6 | 1.216 | 4.715 | -0.784 |
| C7 | -0.843 | -1.980 | 1.018 |
| C8 | 1.321 | 3.320 | -0.372 |
| O9 | -0.497 | -3.671 | -0.755 |
| H10 | 0.338 | 5.179 | -0.339 |
| H11 | 2.095 | 5.277 | -0.473 |
| C12 | 0.162 | 0.066 | 0.453 |
| C13 | 1.398 | 2.166 | -0.031 |
| H14 | -1.648 | -1.377 | 1.436 |
| H15 | 2.121 | 0.205 | -0.313 |
| C16 | -1.865 | -3.853 | -0.389 |
| O17 | -0.906 | 0.518 | 0.144 |
| H18 | 1.974 | 0.685 | 1.356 |
| C19 | -1.242 | -2.535 | -0.311 |
| C20 | 1.498 | 0.774 | 0.380 |
| H21 | -0.583 | -2.791 | 1.693 |

Bonds of each atom but hydrogen, with their lengths:
O5: C7 1.435, C12 1.347
C6: H2 1.089, C8 1.458, H10 1.088, H11 1.089
C7: O5 1.435, H14 1.089, C19 1.494, H21 1.087
C8: C6 1.458, C13 1.206
O9: C16 1.428, C19 1.429
C12: O5 1.347, O17 1.200, C20 1.514
C13: C8 1.206, C20 1.455
C16: H1 1.081, H3 1.084, O9 1.428, C19 1.460
O17: C12 1.200
C19: H4 1.084, C7 1.494, O9 1.429, C16 1.460
C20: C12 1.514, C13 1.455, H15 1.092, H18 1.090

Double bond: C12=O17
Triple bond: C8#C13

SMILES: CC#CCC(=O)OC[C@@H]1CO1

Atoms in the order of the SMILES: C6, C8, C13, C20, C12, O17, O5, C7, C19, C16, O9

| atom | x (Å) | y (Å) | z (Å) |
| --- | --- | --- | --- |
| H1 | -1.334 | 1.285 | -3.382 |
| C2 | -2.221 | -0.129 | -2.075 |
| C3 | -3.020 | -0.044 | -1.028 |
| C4 | 2.586 | -0.048 | 3.121 |
| H5 | 0.185 | 2.280 | 0.158 |
| C6 | 2.444 | -1.310 | 2.625 |
| S7 | 1.765 | 1.108 | 2.153 |
| C8 | 1.656 | -1.341 | 1.443 |
| C9 | 0.381 | 0.182 | -0.104 |
| F10 | -2.379 | -1.106 | -2.993 |
| H11 | -2.865 | 0.745 | -0.311 |
| C12 | 1.209 | -0.103 | 1.055 |
| H13 | 1.422 | -2.241 | 0.893 |
| C14 | -1.080 | 0.760 | -2.462 |
| H15 | 0.102 | -0.682 | -0.693 |
| H16 | 3.125 | 0.271 | 3.996 |
| O17 | -0.808 | 1.758 | -1.504 |
| H18 | -0.192 | 0.151 | -2.656 |
| C19 | -0.048 | 1.406 | -0.434 |
| H20 | 2.885 | -2.181 | 3.084 |
| H21 | -3.814 | -0.758 | -0.883 |

Bonds of each atom but hydrogen, with their lengths:
C2: C3 1.320, F10 1.350, C14 1.497
C3: C2 1.320, H11 1.077, H21 1.078
C4: C6 1.363, S7 1.717, H16 1.076
C6: C4 1.363, C8 1.421, H20 1.079
S7: C4 1.717, C12 1.727
C8: C6 1.421, C12 1.372, H13 1.080
C9: C12 1.453, H15 1.082, C19 1.338
F10: C2 1.350
C12: S7 1.727, C8 1.372, C9 1.453
C14: H1 1.089, C2 1.497, O17 1.410, H18 1.094
O17: C14 1.410, C19 1.359
C19: H5 1.081, C9 1.338, O17 1.359

Double bonds: C2=C3, C9=C19
Aromatic bonds: C4:C6, C4:S7, C6:C8, S7:C12, C8:C12

C19=C9 E: O17 and C12 on opposite sides

SMILES: C=C(F)CO/C=C/c1cccs1

Atoms in the order of the SMILES: C3, C2, F10, C14, O17, C19, C9, C12, C8, C6, C4, S7

| atom | x (Å) | y (Å) | z (Å) |
| --- | --- | --- | --- |
| H1 | -3.830 | -3.220 | -1.442 |
| H2 | 1.751 | -0.209 | 1.179 |
| C3 | -3.273 | -2.471 | -0.880 |
| H4 | -1.857 | -1.269 | 1.251 |
| H5 | -3.337 | -2.734 | 0.174 |
| H6 | -0.846 | -1.798 | -3.684 |
| C7 | -0.326 | 0.220 | 1.508 |
| C8 | -0.930 | -0.910 | -0.677 |
| C9 | -1.796 | -1.914 | -3.167 |
| H10 | -3.740 | -1.495 | -1.036 |
| H11 | 1.967 | 0.992 | -0.940 |
| P12 | -1.522 | -2.489 | -1.442 |
| O13 | 3.704 | 1.357 | 1.159 |
| H14 | -0.259 | 0.082 | 2.589 |
| H15 | -2.373 | -2.669 | -3.701 |
| C16 | 3.213 | 3.388 | 2.318 |
| H17 | -2.340 | -0.967 | -3.199 |
| H18 | 1.145 | -1.345 | -1.039 |
| H19 | 3.909 | 3.172 | 3.125 |
| C20 | 0.445 | -0.524 | -1.224 |
| C21 | -0.869 | -1.043 | 0.846 |
| H22 | 3.724 | 4.026 | 1.601 |
| C23 | 2.855 | 2.090 | 1.637 |
| H24 | 0.402 | -0.384 | -2.305 |
| H25 | -0.222 | -1.888 | 1.100 |
| C26 | 1.038 | 0.587 | 0.949 |
| C27 | 0.973 | 0.746 | -0.566 |
| H28 | -1.020 | 1.050 | 1.327 |
| H29 | 2.350 | 3.916 | 2.718 |
| H30 | -1.648 | -0.119 | -0.935 |
| H31 | 0.870 | 2.449 | 1.962 |
| N32 | 1.532 | 1.787 | 1.599 |
| H33 | 0.312 | 1.587 | -0.800 |

Bonds of each atom but hydrogen, with their lengths:
C3: H1 1.090, H5 1.088, H10 1.093, P12 1.839
C7: H14 1.092, C21 1.526, C26 1.519, H28 1.097
C8: P12 1.852, C20 1.529, C21 1.530, H30 1.099
C9: H6 1.088, P12 1.839, H15 1.090, H17 1.093
P12: C3 1.839, C8 1.852, C9 1.839
O13: C23 1.219
C16: H19 1.087, H22 1.087, C23 1.509, H29 1.088
C20: C8 1.529, H18 1.095, H24 1.091, C27 1.525
C21: H4 1.091, C7 1.526, C8 1.530, H25 1.094
C23: O13 1.219, C16 1.509, N32 1.358
C26: H2 1.093, C7 1.519, C27 1.525, N32 1.451
C27: H11 1.090, C20 1.525, C26 1.525, H33 1.095
N32: C23 1.358, C26 1.451, H31 1.004

Double bond: O13=C23

C8 [C@H]: H30, P12, C20 anticlockwise seen from C21

SMILES: CC(=O)N[C@H]1CC[C@H](P(C)C)CC1

Atoms in the order of the SMILES: C16, C23, O13, N32, C26, C7, C21, C8, P12, C3, C9, C20, C27

| atom | x (Å) | y (Å) | z (Å) |
| --- | --- | --- | --- |
| C1 | -0.838 | 0.756 | 0.153 |
| H2 | 3.622 | 1.455 | 0.780 |
| C3 | 1.720 | 2.151 | -0.784 |
| H4 | 2.546 | 0.660 | 1.936 |
| C5 | 0.571 | -1.178 | 0.140 |
| H6 | -3.934 | -1.834 | -0.026 |
| H7 | -0.962 | 1.830 | 0.161 |
| N8 | 0.723 | 2.643 | -1.630 |
| C9 | -1.836 | -1.453 | 0.245 |
| C10 | -3.045 | -2.339 | 0.344 |
| H11 | 0.015 | 1.967 | -1.871 |
| C12 | 2.829 | 0.717 | 0.884 |
| C13 | 1.650 | 1.079 | 0.024 |
| H14 | -2.944 | 0.382 | 0.263 |
| H15 | 2.622 | 2.750 | -0.780 |
| C16 | 0.451 | 0.216 | 0.099 |
| H17 | -3.233 | -2.625 | 1.380 |
| H18 | 1.552 | -1.632 | 0.106 |
| C19 | -0.550 | -1.993 | 0.206 |
| H20 | 1.088 | 3.093 | -2.453 |
| C21 | -1.958 | -0.066 | 0.221 |
| H22 | -0.426 | -3.069 | 0.221 |
| H23 | 3.246 | -0.255 | 0.612 |
| H24 | -2.908 | -3.255 | -0.229 |

Bonds of each atom but hydrogen, with their lengths:
C1: H7 1.081, C16 1.399, C21 1.391
C3: N8 1.397, C13 1.344, H15 1.083
C5: C16 1.400, H18 1.081, C19 1.388
N8: C3 1.397, H11 1.008, H20 1.007
C9: C10 1.502, C19 1.395, C21 1.393
C10: H6 1.087, C9 1.502, H17 1.091, H24 1.089
C12: H2 1.088, H4 1.091, C13 1.504, H23 1.092
C13: C3 1.344, C12 1.504, C16 1.479
C16: C1 1.399, C5 1.400, C13 1.479
C19: C5 1.388, C9 1.395, H22 1.083
C21: C1 1.391, C9 1.393, H14 1.084

Double bond: C3=C13
Aromatic bonds: C1:C16, C1:C21, C5:C16, C5:C19, C9:C19, C9:C21

C13=C3 Z: C16 and N8 on the same side

SMILES: C/C(=C/N)c1ccc(C)cc1

Atoms in the order of the SMILES: C12, C13, C3, N8, C16, C1, C21, C9, C10, C19, C5

| atom | x (Å) | y (Å) | z (Å) |
| --- | --- | --- | --- |
| O1 | -2.083 | 1.312 | -0.318 |
| C2 | -1.166 | 0.508 | 0.346 |
| H3 | -1.481 | -0.542 | 0.385 |
| N4 | 2.348 | -0.282 | 0.047 |
| C5 | 3.069 | -1.001 | 0.822 |
| C6 | 0.219 | 0.555 | -0.273 |
| H7 | 4.107 | -1.102 | 0.546 |
| H8 | -3.275 | 1.421 | -1.941 |
| H9 | -1.082 | 0.865 | 1.372 |
| C10 | 2.594 | -1.664 | 2.004 |
| C11 | -2.504 | 0.762 | -1.555 |
| N12 | 2.249 | -2.213 | 2.961 |
| O13 | 0.569 | 1.146 | -1.240 |
| O14 | 1.042 | -0.238 | 0.515 |
| H15 | -2.925 | -0.237 | -1.405 |
| H16 | -1.681 | 0.710 | -2.266 |

Bonds of each atom but hydrogen, with their lengths:
O1: C2 1.389, C11 1.418
C2: O1 1.389, H3 1.097, C6 1.518, H9 1.090
N4: C5 1.280, O14 1.388
C5: N4 1.280, H7 1.079, C10 1.436
C6: C2 1.518, O13 1.186, O14 1.388
C10: C5 1.436, N12 1.156
C11: O1 1.418, H8 1.085, H15 1.094, H16 1.089
N12: C10 1.156
O13: C6 1.186
O14: N4 1.388, C6 1.388

Double bonds: N4=C5, C6=O13
Triple bond: C10#N12

N4=C5 Z: O14 and C10 on the same side

SMILES: COCC(=O)O/N=C\C#N

Atoms in the order of the SMILES: C11, O1, C2, C6, O13, O14, N4, C5, C10, N12

| atom | x (Å) | y (Å) | z (Å) |
| --- | --- | --- | --- |
| C1 | -0.696 | -0.051 | -0.914 |
| C2 | -1.353 | 1.127 | -1.677 |
| C3 | -0.897 | 0.471 | -2.998 |
| C4 | 0.555 | 0.003 | 2.604 |
| C5 | 0.158 | -0.307 | -2.182 |
| C6 | 1.347 | -1.189 | 3.112 |
| H7 | 0.681 | -2.025 | 3.314 |
| H8 | 0.366 | -1.340 | -2.447 |
| H9 | 1.879 | -0.935 | 4.028 |
| C10 | 0.013 | 0.248 | 0.356 |
| H11 | 1.224 | 0.846 | 2.387 |
| N12 | -0.220 | -0.377 | 1.435 |
| H13 | -0.149 | 0.326 | 3.372 |
| H14 | -1.663 | -0.197 | -3.389 |
| H15 | -0.549 | 1.121 | -3.797 |
| H16 | -0.808 | 2.053 | -1.492 |
| H17 | -1.407 | -0.859 | -0.750 |
| H18 | 1.097 | 0.246 | -2.129 |
| H19 | 2.075 | -1.508 | 2.367 |
| H20 | -2.415 | 1.298 | -1.517 |
| H21 | 0.763 | 1.051 | 0.313 |

Bonds of each atom but hydrogen, with their lengths:
C1: C2 1.550, C5 1.550, C10 1.485, H17 1.089
C2: C1 1.550, C3 1.544, H16 1.090, H20 1.088
C3: C2 1.544, C5 1.544, H14 1.089, H15 1.087
C4: C6 1.519, H11 1.098, N12 1.453, H13 1.091
C5: C1 1.550, C3 1.544, H8 1.087, H18 1.091
C6: C4 1.519, H7 1.088, H9 1.089, H19 1.089
C10: C1 1.485, N12 1.269, H21 1.100
N12: C4 1.453, C10 1.269

Double bond: C10=N12

N12=C10 E: C4 and C1 on opposite sides

SMILES: CC/N=C/C1CCC1

Atoms in the order of the SMILES: C6, C4, N12, C10, C1, C5, C3, C2